Bond lengths and angles (calculated, gas phase, atoms numbered as in the SMILES, hydrogens last)

Cc1c(C(F)(F)F)ccc2nc(Cl)ncc12:

| bond | length (Å) |
| --- | --- |
| C1-C2 | 1.504 |
| C2:C3 | 1.380 |
| C3-C4 | 1.507 |
| C4-F5 | 1.335 |
| C4-F6 | 1.341 |
| C4-F7 | 1.341 |
| C3:C8 | 1.416 |
| C8:C9 | 1.367 |
| C9:C10 | 1.410 |
| C10:N11 | 1.363 |
| N11:C12 | 1.301 |
| C12-Cl13 | 1.722 |
| C12:N14 | 1.353 |
| N14:C15 | 1.313 |
| C15:C16 | 1.416 |
| C16:C2 | 1.425 |
| C16:C10 | 1.411 |
| C1-H17 | 1.090 |
| C1-H18 | 1.082 |
| C1-H19 | 1.090 |
| C8-H20 | 1.079 |
| C9-H21 | 1.079 |
| C15-H22 | 1.082 |

| angle | value (degrees) |
| --- | --- |
| C1-C2-C3 | 124.0 |
| C1-C2-C16 | 118.8 |
| C3-C2-C16 | 117.2 |
| C2-C3-C4 | 120.6 |
| C2-C3-C8 | 121.5 |
| C4-C3-C8 | 117.9 |
| C3-C4-F5 | 112.0 |
| C3-C4-F6 | 111.9 |
| C3-C4-F7 | 112.1 |
| F5-C4-F6 | 106.8 |
| F5-C4-F7 | 106.8 |
| F6-C4-F7 | 106.9 |
| C3-C8-C9 | 121.3 |
| C8-C9-C10 | 119.1 |

Cc1c(C(F)(F)F)sc(N)c1COc1ccccc1:

| bond | length (Å) |
| --- | --- |
| C1-C2 | 1.499 |
| C2:C3 | 1.366 |
| C3-C4 | 1.485 |
| C4-F5 | 1.338 |
| C4-F6 | 1.343 |
| C4-F7 | 1.343 |
| C3:S8 | 1.726 |
| S8:C9 | 1.720 |
| C9-N10 | 1.385 |
| C9:C11 | 1.374 |
| C11-C12 | 1.499 |
| C12-O13 | 1.428 |
| O13-C14 | 1.368 |
| C14:C15 | 1.391 |
| C15:C16 | 1.394 |
| C16:C17 | 1.387 |
| C17:C18 | 1.393 |
| C18:C19 | 1.386 |
| C11:C2 | 1.429 |
| C19:C14 | 1.395 |
| C1-H20 | 1.091 |
| C1-H21 | 1.090 |
| C1-H22 | 1.086 |
| N10-H23 | 1.010 |
| N10-H24 | 1.006 |
| C12-H25 | 1.092 |
| C12-H26 | 1.090 |
| C15-H27 | 1.078 |
| C16-H28 | 1.081 |
| C17-H29 | 1.080 |
| C18-H30 | 1.081 |
| C19-H31 | 1.081 |

| angle | value (degrees) |
| --- | --- |
| C1-C2-C3 | 124.8 |
| C1-C2-C11 | 123.3 |
| C3-C2-C11 | 111.9 |
| C2-C3-C4 | 127.4 |
| C2-C3-S8 | 112.5 |
| C4-C3-S8 | 120.2 |
| C3-C4-F5 | 111.3 |
| C3-C4-F6 | 112.6 |
| C3-C4-F7 | 112.5 |
| F5-C4-F6 | 107.1 |
| F5-C4-F7 | 107.1 |
| F6-C4-F7 | 105.9 |
| C3-S8-C9 | 91.2 |
| S8-C9-N10 | 120.7 |

Cc1c(C(F)F)ncnc1C(F)(F)Cc1ccc(N)c(O)c1:

| bond | length (Å) |
| --- | --- |
| C1-C2 | 1.504 |
| C2:C3 | 1.400 |
| C3-C4 | 1.510 |
| C4-F5 | 1.359 |
| C4-F6 | 1.358 |
| C3:N7 | 1.332 |
| N7:C8 | 1.329 |
| C8:N9 | 1.326 |
| N9:C10 | 1.334 |
| C10-C11 | 1.523 |
| C11-F12 | 1.357 |
| C11-F13 | 1.361 |
| C11-C14 | 1.518 |
| C14-C15 | 1.504 |
| C15:C16 | 1.393 |
| C16:C17 | 1.391 |
| C17:C18 | 1.389 |
| C18-N19 | 1.424 |
| C18:C20 | 1.399 |
| C20-O21 | 1.357 |
| C20:C22 | 1.387 |
| C10:C2 | 1.400 |
| C22:C15 | 1.395 |
| C1-H23 | 1.083 |
| C1-H24 | 1.087 |
| C1-H25 | 1.088 |
| C4-H26 | 1.086 |
| C8-H27 | 1.081 |
| C14-H28 | 1.090 |
| C14-H29 | 1.089 |
| C16-H30 | 1.081 |
| C17-H31 | 1.082 |
| N19-H32 | 1.012 |
| N19-H33 | 1.009 |
| O21-H34 | 0.967 |
| C22-H35 | 1.082 |

| angle | value (degrees) |
| --- | --- |
| C1-C2-C3 | 121.8 |
| C1-C2-C10 | 124.5 |
| C3-C2-C10 | 113.6 |
| C2-C3-C4 | 123.2 |
| C2-C3-N7 | 124.1 |
| C4-C3-N7 | 112.7 |
| C3-C4-F5 | 110.9 |
| C3-C4-F6 | 110.9 |
| F5-C4-F6 | 107.1 |
| C3-N7-C8 | 116.1 |
| N7-C8-N9 | 125.9 |
| C8-N9-C10 | 117.1 |
| N9-C10-C11 | 111.8 |
| N9-C10-C2 | 123.1 |

Cc1c(C(N)=O)cc(N(C)C)c2c1CCS2:

| bond | length (Å) |
| --- | --- |
| C1-C2 | 1.504 |
| C2:C3 | 1.402 |
| C3-C4 | 1.494 |
| C4-N5 | 1.369 |
| C4=O6 | 1.217 |
| C3:C7 | 1.399 |
| C7:C8 | 1.393 |
| C8-N9 | 1.415 |
| N9-C10 | 1.460 |
| N9-C11 | 1.449 |
| C8:C12 | 1.398 |
| C12:C13 | 1.394 |
| C13-C14 | 1.509 |
| C14-C15 | 1.526 |
| C15-S16 | 1.820 |
| C13:C2 | 1.395 |
| S16-C12 | 1.756 |
| C1-H17 | 1.090 |
| C1-H18 | 1.089 |
| C1-H19 | 1.085 |
| N5-H20 | 1.004 |
| N5-H21 | 1.003 |
| C7-H22 | 1.081 |
| C10-H23 | 1.086 |
| C10-H24 | 1.098 |
| C10-H25 | 1.089 |
| C11-H26 | 1.088 |
| C11-H27 | 1.089 |
| C11-H28 | 1.099 |
| C14-H29 | 1.089 |
| C14-H30 | 1.094 |
| C15-H31 | 1.089 |
| C15-H32 | 1.087 |

| angle | value (degrees) |
| --- | --- |
| C1-C2-C3 | 123.1 |
| C1-C2-C13 | 119.8 |
| C3-C2-C13 | 117.1 |
| C2-C3-C4 | 120.4 |
| C2-C3-C7 | 121.0 |
| C4-C3-C7 | 118.6 |
| C3-C4-N5 | 115.2 |
| C3-C4-O6 | 123.1 |
| N5-C4-O6 | 121.6 |
| C3-C7-C8 | 122.0 |
| C7-C8-N9 | 123.5 |
| C7-C8-C12 | 116.8 |
| N9-C8-C12 | 119.7 |
| C8-N9-C10 | 113.5 |

Cc1c(C(N)=O)ccnc1C(=O)CC[Si@@](C)(CCl)c1nn[nH]n1:

| bond | length (Å) |
| --- | --- |
| C1-C2 | 1.502 |
| C2:C3 | 1.400 |
| C3-C4 | 1.499 |
| C4-N5 | 1.347 |
| C4=O6 | 1.225 |
| C3:C7 | 1.388 |
| C7:C8 | 1.389 |
| C8:N9 | 1.327 |
| N9:C10 | 1.339 |
| C10-C11 | 1.504 |
| C11=O12 | 1.215 |
| C11-C13 | 1.514 |
| C13-C14 | 1.531 |
| C14-Si15 | 1.882 |
| Si15-C16 | 1.856 |
| Si15-C17 | 1.877 |
| C17-Cl18 | 1.799 |
| Si15-C19 | 1.882 |
| C19:N20 | 1.365 |
| N20:N21 | 1.310 |
| N21:N22 | 1.318 |
| N22:N23 | 1.322 |
| C10:C2 | 1.405 |
| N23:C19 | 1.337 |
| C1-H24 | 1.087 |
| C1-H25 | 1.088 |
| C1-H26 | 1.088 |
| N5-H27 | 1.005 |
| N5-H28 | 1.002 |
| C7-H29 | 1.081 |
| C8-H30 | 1.082 |
| C13-H31 | 1.087 |
| C13-H32 | 1.094 |
| C14-H33 | 1.092 |
| C14-H34 | 1.092 |
| C16-H35 | 1.090 |
| C16-H36 | 1.091 |
| C16-H37 | 1.090 |
| C17-H38 | 1.087 |
| C17-H39 | 1.087 |
| N22-H40 | 1.022 |

| angle | value (degrees) |
| --- | --- |
| C1-C2-C3 | 120.9 |
| C1-C2-C10 | 123.6 |
| C3-C2-C10 | 115.4 |
| C2-C3-C4 | 120.4 |
| C2-C3-C7 | 120.5 |
| C4-C3-C7 | 118.7 |
| C3-C4-N5 | 116.4 |
| C3-C4-O6 | 120.9 |
| N5-C4-O6 | 122.7 |
| C3-C7-C8 | 118.4 |
| C7-C8-N9 | 122.4 |
| C8-N9-C10 | 118.6 |
| N9-C10-C11 | 114.4 |
| N9-C10-C2 | 124.0 |